## Conformers (calculated, isolated molecules, atoms numbered as in the SMILES, hydrogens last, from a machine-learned potential, ±0.1 kcal/mol)

### CS[C@@H]1C[C@@H](NO)[C@H](S(=O)(=O)Nc2ccccc2)[C@H]1S(C)(=O)=O

conformer,shape,energy above the lowest (kcal/mol)
1,C1-S2-C3-C4 55°; C4-C5-N6-O7 39°; C5-N6-O7-H32 101°; C5-C8-S9-O10 -98°; C8-S9-N12-C13 -68°; hydrogen bond O7-H···O22 2.18 Å,0.00
2,C1-S2-C3-C4 55°; C4-C5-N6-O7 174°; C5-N6-O7-H32 -113°; C5-C8-S9-O10 -177°; C8-S9-N12-C13 -70°; hydrogen bond O7-H···O23 2.13 Å,1.37
3,C1-S2-C3-C4 -75°; C4-C5-N6-O7 -71°; C5-N6-O7-H32 127°; C5-C8-S9-O10 39°; C8-S9-N12-C13 -58°; hydrogen bond N6-H···O10 2.17 Å; hydrogen bond N12-H···O23 2.20 Å,2.58
4,C1-S2-C3-C4 55°; C4-C5-N6-O7 173°; C5-N6-O7-H32 118°; C5-C8-S9-O10 -63°; C8-S9-N12-C13 -170°; hydrogen bond N12-H···O23 2.17 Å,3.48
5,C1-S2-C3-C4 -72°; C4-C5-N6-O7 -179°; C5-N6-O7-H32 116°; C5-C8-S9-O10 -23°; C8-S9-N12-C13 60°; hydrogen bond N12-H···O7 2.19 Å,3.63

### CS[C@@H]1C[C@H](NO)[C@@H](S(=O)(=O)Nc2ccccc2)[C@@H]1S(C)(=O)=O

conformer,shape,energy above the lowest (kcal/mol)
1,C1-S2-C3-C4 -61°; C4-C5-N6-O7 57°; C5-N6-O7-H32 121°; C5-C8-S9-O10 -43°; C8-S9-N12-C13 66°; hydrogen bond N12-H···O22 2.07 Å,0.00
2,C1-S2-C3-C4 -174°; C4-C5-N6-O7 -170°; C5-N6-O7-H32 -114°; C5-C8-S9-O10 54°; C8-S9-N12-C13 75°; hydrogen bond N6-H···O23 2.29 Å,1.59
3,C1-S2-C3-C4 -71°; C4-C5-N6-O7 -172°; C5-N6-O7-H32 -110°; C5-C8-S9-O10 176°; C8-S9-N12-C13 73°; hydrogen bond N6-H···O23 2.23 Å,1.59
4,C1-S2-C3-C4 -170°; C4-C5-N6-O7 73°; C5-N6-O7-H32 -123°; C5-C8-S9-O10 -55°; C8-S9-N12-C13 64°,2.18
5,C1-S2-C3-C4 -172°; C4-C5-N6-O7 -69°; C5-N6-O7-H32 132°; C5-C8-S9-O10 177°; C8-S9-N12-C13 -75°,2.67

### CC(=O)Oc1cccc(OCC(C)(C)C)c1

conformer,shape,energy above the lowest (kcal/mol)
1,C1-C2-O4-C5 -179°; C2-O4-C5-C6 128°; C8-C9-O10-C11 -176°; C9-O10-C11-C12 177°; O10-C11-C12-C13 -60°,0.00
2,C1-C2-O4-C5 -180°; C2-O4-C5-C6 65°; C8-C9-O10-C11 -2°; C9-O10-C11-C12 -179°; O10-C11-C12-C13 60°,0.29
3,C1-C2-O4-C5 -180°; C2-O4-C5-C6 66°; C8-C9-O10-C11 180°; C9-O10-C11-C12 180°; O10-C11-C12-C13 -180°,0.32
4,C1-C2-O4-C5 -180°; C2-O4-C5-C6 117°; C8-C9-O10-C11 -4°; C9-O10-C11-C12 180°; O10-C11-C12-C13 59°,0.39
5,C1-C2-O4-C5 -179°; C2-O4-C5-C6 87°; C8-C9-O10-C11 -5°; C9-O10-C11-C12 -177°; O10-C11-C12-C13 179°,0.40

### COC(=O)[C@@]1(C(=O)Nc2cccnc2)CCSCN1

conformer,shape,energy above the lowest (kcal/mol)
1,C1-O2-C3-O4 1°; O2-C3-C5-C6 76°; C3-C5-C6-O7 89°; C5-C6-N8-C9 175°; C6-N8-C9-C10 3°; C3 on C5 axial; C6 on C5 equatorial,0.00
2,C1-O2-C3-O4 -1°; O2-C3-C5-C6 -51°; C3-C5-C6-O7 91°; C5-C6-N8-C9 178°; C6-N8-C9-C10 -5°; hydrogen bond N8-H···N19 2.09 Å; hydrogen bond N19-H···O4 2.10 Å,0.32
3,C1-O2-C3-O4 4°; O2-C3-C5-C6 72°; C3-C5-C6-O7 33°; C5-C6-N8-C9 -175°; C6-N8-C9-C10 175°; C3 on C5 axial; C6 on C5 equatorial; hydrogen bond N8-H···N19 2.11 Å,0.78
4,C1-O2-C3-O4 -4°; O2-C3-C5-C6 -88°; C3-C5-C6-O7 51°; C5-C6-N8-C9 -178°; C6-N8-C9-C10 -6°; hydrogen bond N8-H···N19 2.01 Å; hydrogen bond N19-H···O4 2.19 Å,2.06
5,C1-O2-C3-O4 3°; O2-C3-C5-C6 64°; C3-C5-C6-O7 45°; C5-C6-N8-C9 -177°; C6-N8-C9-C10 -5°; hydrogen bond N8-H···N19 2.06 Å,2.73

### COC[Si](C)(C)[C@@H]1[C@@H](OC)C[C@@]1(F)Cl

conformer,shape,energy above the lowest (kcal/mol)
1,C1-O2-C3-Si4 -179°; O2-C3-Si4-C5 176°; C3-Si4-C7-C8 32°; C7-C8-O9-C10 -75°,0.00
2,C1-O2-C3-Si4 -171°; O2-C3-Si4-C5 -56°; C3-Si4-C7-C8 157°; C7-C8-O9-C10 -73°,0.79
3,C1-O2-C3-Si4 -171°; O2-C3-Si4-C5 -49°; C3-Si4-C7-C8 -52°; C7-C8-O9-C10 -174°,1.04
4,C1-O2-C3-Si4 -179°; O2-C3-Si4-C5 -65°; C3-Si4-C7-C8 -78°; C7-C8-O9-C10 178°,1.08
5,C1-O2-C3-Si4 180°; O2-C3-Si4-C5 -63°; C3-Si4-C7-C8 159°; C7-C8-O9-C10 177°,1.08

### COC[Si](C)(C)[C@@H]1[C@H](OC)C[C@@]1(F)Cl

conformer,shape,energy above the lowest (kcal/mol)
1,C1-O2-C3-Si4 -177°; O2-C3-Si4-C5 71°; C3-Si4-C7-C8 -70°; C7-C8-O9-C10 91°,0.00
2,C1-O2-C3-Si4 179°; O2-C3-Si4-C5 -177°; C3-Si4-C7-C8 -71°; C7-C8-O9-C10 -176°,0.30
3,C1-O2-C3-Si4 -178°; O2-C3-Si4-C5 177°; C3-Si4-C7-C8 171°; C7-C8-O9-C10 93°,0.84
4,C1-O2-C3-Si4 178°; O2-C3-Si4-C5 -66°; C3-Si4-C7-C8 170°; C7-C8-O9-C10 93°,1.21
5,C1-O2-C3-Si4 -77°; O2-C3-Si4-C5 71°; C3-Si4-C7-C8 59°; C7-C8-O9-C10 -169°,2.24